Isomers (computed, gas phase, 298.15 K)

C11H11NO (±1 kJ/mol):

isomer	enthalpy above the lowest of these (kJ/mol)
Cc1ccc(/C=C(\O)CC#N)cc1	0
Cc1ccc(/C=C(/O)CC#N)cc1	10

C14H25NO3 (±1.2 kJ/mol):

isomer	enthalpy above the lowest of these (kJ/mol)
CCO[C@H](N)[C@]1(CC)CC[C@@]2(C=O)CC[C@@]2(O)C1	1
CCO[C@H](N)[C@@]1(CC)CC[C@]2(C=O)CC[C@]2(O)C1	0
CCO[C@H](N)[C@]1(CC)CC[C@]2(C=O)CC[C@@]2(O)C1	59
CCO[C@H](N)[C@]1(CC)CC[C@@]2(C=O)CC[C@]2(O)C1	69

C3H4F3NO (±0.8 kJ/mol):

isomer	enthalpy above the lowest of these (kJ/mol)
O[C@H]1N[C@@H]1C(F)(F)F	0
O[C@H]1N[C@H]1C(F)(F)F	3

C12H15N (±1 kJ/mol):

isomer	enthalpy above the lowest of these (kJ/mol)
C=C/C(Cc1ccc(C)cc1)=N\C	3
C=C/C(Cc1ccc(C)cc1)=N/C	0

C8H12O3 (±0.9 kJ/mol):

isomer	enthalpy above the lowest of these (kJ/mol)
C#CCC[C@H](O)[C@@H](O)[C@H]1CO1	0
C#CCC[C@H](O)[C@@H](O)[C@@H]1CO1	2
C#CCC[C@H](O)[C@H](O)[C@H]1CO1	3
C#CCC[C@H](O)[C@H](O)[C@@H]1CO1	4

C10H10N2S (±2 kJ/mol):

isomer	enthalpy above the lowest of these (kJ/mol)
N#Cc1ccc(CC(=S)CN)cc1	35
CSC(=N)Cc1ccc(C#N)cc1	0

C7H10F2O3 (±0.9 kJ/mol):

isomer	enthalpy above the lowest of these (kJ/mol)
O=C(CC(F)F)C[C@H](O)[C@H]1CO1	0
O=C(CC(F)F)C[C@H](O)[C@@H]1CO1	2

C12H18F2N2O (±3 kJ/mol):

isomer	enthalpy above the lowest of these (kJ/mol)
C#CC[C@](C)(CC(F)(F)C(=O)NCC)N1CC1	171
FC(F)[C@H](CCc1ncon1)C1CCCCC1	0